Computed enthalpies of homolysis (gas phase, 298.15 K, machine-learned potential, ±0.4 kcal/mol)

**N#CC1CNCC1S**

bond	radicals formed	enthalpy of homolysis (kcal/mol)
C-C	[C]#N + SC1[CH]CNC1	115.9
C-S	N#CC1[CH]CNC1 + [SH] (sulfanyl radical)	72.8
C-H	N#C[C]1CNCC1S + [H] (hydrogen atom)	89.1
C-H	N#CC1[CH]NCC1S + [H] (hydrogen atom)	91.1
N-H	N#CC1C[N]CC1S + [H] (hydrogen atom)	92.7
C-H	N#CC1CN[CH]C1S + [H] (hydrogen atom)	90.6
C-H	N#CC1CNC[C]1S + [H] (hydrogen atom)	92.0
S-H	N#CC1CNCC1[S] + [H] (hydrogen atom)	87.4

**N#CC1CNCO1**

bond	radicals formed	enthalpy of homolysis (kcal/mol)
C-C	[C]#N + [CH]1CNCO1	113.1
C-H	N#C[C]1CNCO1 + [H] (hydrogen atom)	86.0
C-H	N#CC1[CH]NCO1 + [H] (hydrogen atom)	96.5
N-H	N#CC1C[N]CO1 + [H] (hydrogen atom)	94.1
C-H	N#CC1CN[CH]O1 + [H] (hydrogen atom)	95.3